# Computed vibrations of C#C/C=N\C(=O)CCC#C, C8H7NO (gas phase, harmonic)

Vibrational wavenumbers, cm⁻¹: 29, 53, 81, 106, 112, 190, 244, 255, 332, 353, 476, 518, 541, 646, 653, 662, 669, 683, 695, 802, 859, 937, 973, 989, 1047, 1067, 1135, 1194, 1307, 1317, 1397, 1415, 1462, 1484, 1668, 1780, 2159, 2178, 3049, 3070, 3092, 3115, 3153, 3457, 3466
Zero-point energy: 78.4 kcal/mol
Entropy at 298.15 K (vibrations below 60 cm^-1 counted as 60): 432.0 J/(mol K)
Rotational constants (GHz): 2.410, 0.680, 0.617